Electron affinities of radicals, calculated (isolated molecules, 298.15 K, ±2 kJ/mol)

| radical | anion | electron affinity (kJ/mol) |
| --- | --- | --- |
| COc1ccc(C(F)(F)F)cc1[S] | COc1ccc(C(F)(F)F)cc1[S-] | 261 |
| C=CCOC=C[N]C(C)=O | C=CCOC=C[N-]C(C)=O | 212 |
| [CH2]C(=O)NC=COCC=C | C=CCOC=CNC([CH2-])=O | 172 |